Bond lengths and angles, computed (isolated molecules, atoms numbered as in the SMILES, hydrogens last)

C=C[C@@]1(Br)[C@H](C)C[C@@H](F)CN1C(=O)NC(C)=O

bond,length (Å)
C1=C2,1.329
C2-C3,1.509
C3-Br4,2.039
C3-C5,1.550
C5-C6,1.521
C5-C7,1.520
C7-C8,1.505
C8-F9,1.393
C8-C10,1.503
C10-N11,1.467
N11-C12,1.408
C12=O13,1.211
C12-N14,1.377
N14-C15,1.399
C15-C16,1.498
C15=O17,1.210
N11-C3,1.429

angle,value (degrees)
C1-C2-C3,128.0
C2-C3-Br4,110.2
C2-C3-C5,107.3
C2-C3-N11,111.8
Br4-C3-C5,107.8
Br4-C3-N11,108.7
C5-C3-N11,111.0
C3-C5-C6,114.3
C3-C5-C7,112.9
C6-C5-C7,110.1
C5-C7-C8,110.6
C7-C8-F9,108.8
C7-C8-C10,110.9
F9-C8-C10,109.3

N/C=C\C=C\C=O

bond,length (Å)
N1-C2,1.376
C2=C3,1.351
C3-C4,1.436
C4=C5,1.349
C5-C6,1.457
C6=O7,1.214

angle,value (degrees)
N1-C2-C3,126.9
C2-C3-C4,124.6
C3-C4-C5,125.2
C4-C5-C6,120.2
C5-C6-O7,124.8

c1cc2c(nn1)[C@@H]1CCSC[C@@H]21

bond,length (Å)
C1:C2,1.412
C2:C3,1.365
C3:C4,1.403
C4:N5,1.309
N5:N6,1.356
C4-C7,1.518
C7-C8,1.513
C8-C9,1.547
C9-S10,1.828
S10-C11,1.844
C11-C12,1.509
N6:C1,1.330
C12-C7,1.561
C12-C3,1.524

angle,value (degrees)
C2-C1-N6,126.4
C1-C2-C3,112.5
C2-C3-C4,118.5
C2-C3-C12,149.4
C4-C3-C12,91.8
C3-C4-N5,127.4
C3-C4-C7,93.2
N5-C4-C7,139.2
C4-N5-N6,114.7
N5-N6-C1,120.5
C4-C7-C8,131.1
C4-C7-C12,86.2
C8-C7-C12,112.5
C7-C8-C9,107.1

Clc1ccccn1 (2-chloropyridine)

bond,length (Å)
Cl1-C2,1.733
C2:C3,1.392
C3:C4,1.385
C4:C5,1.391
C5:C6,1.386
C6:N7,1.339
N7:C2,1.318

angle,value (degrees)
Cl1-C2-C3,118.4
Cl1-C2-N7,116.6
C3-C2-N7,125.0
C2-C3-C4,117.3
C3-C4-C5,119.0
C4-C5-C6,118.3
C5-C6-N7,123.6
C6-N7-C2,116.8

Nc1nncs1

bond,length (Å)
N1-C2,1.376
C2:N3,1.300
N3:N4,1.372
N4:C5,1.293
C5:S6,1.730
S6:C2,1.733

angle,value (degrees)
N1-C2-N3,123.1
N1-C2-S6,122.3
N3-C2-S6,114.4
C2-N3-N4,112.2
N3-N4-C5,112.6
N4-C5-S6,114.6
C5-S6-C2,86.0

Cc1ccc([C@@H](Cl)CO)cc1

bond,length (Å)
C1-C2,1.502
C2:C3,1.392
C3:C4,1.392
C4:C5,1.391
C5-C6,1.498
C6-Cl7,1.807
C6-C8,1.520
C8-O9,1.407
C5:C10,1.395
C10:C11,1.387
C11:C2,1.397

angle,value (degrees)
C1-C2-C3,121.1
C1-C2-C11,120.7
C3-C2-C11,118.2
C2-C3-C4,120.9
C3-C4-C5,120.6
C4-C5-C6,119.6
C4-C5-C10,118.8
C6-C5-C10,121.5
C5-C6-Cl7,111.3
C5-C6-C8,112.3
Cl7-C6-C8,107.9
C6-C8-O9,112.8
C5-C10-C11,120.4
C10-C11-C2,121.1